**Bond strengths, computed (gas phase, 298.15 K, ±2 kJ/mol)**

C#CCC(CCC(C)(C)C)C1CC1

| bond | radicals formed | bond dissociation enthalpy (kJ/mol) |
| --- | --- | --- |
| C-C | C#C[CH2] + CC(C)(C)CC[CH]C1CC1 | 320 |
| C-C | C#CCC(C[CH2])C1CC1 + C[C](C)C | 359 |
| C-C | C#CCC(CC[C](C)C)C1CC1 + [CH3] | 362 |
| C-C | C#CC[CH]C1CC1 + [CH2]CC(C)(C)C | 367 |
| C-C | C#CCC([CH2])C1CC1 + [CH2]C(C)(C)C | 373 |
| C-H | C#C[CH]C(CCC(C)(C)C)C1CC1 + [H] | 374 |
| C-H | C#CC[C](CCC(C)(C)C)C1CC1 + [H] | 408 |
| C-H | C#CCC([CH]CC(C)(C)C)C1CC1 + [H] | 414 |
| C-C | C#CC[CH]CCC(C)(C)C + [CH]1CC1 | 415 |
| C-H | C#CCC(C[CH]C(C)(C)C)C1CC1 + [H] | 416 |
| C-H | C#CCC(CCC([CH2])(C)C)C1CC1 + [H] | 426 |
| C-H | C#CCC(CCC(C)(C)C)[C]1CC1 + [H] | 446 |
| C-H | C#CCC(CCC(C)(C)C)C1[CH]C1 + [H] | 455 |
| C-C | [C]#C + [CH2]C(CCC(C)(C)C)C1CC1 | 528 |
| C-H | [C]#CCC(CCC(C)(C)C)C1CC1 + [H] | 556 |

C#CCC(CCC1CC1)c1ccccc1

| bond | radicals formed | bond dissociation enthalpy (kJ/mol) |
| --- | --- | --- |
| C-C | C#C[CH2] + [CH](CCC1CC1)c1ccccc1 | 278 |
| C-C | C#CC[CH]c1ccccc1 + [CH2]CC1CC1 | 329 |
| C-C | C#CCC([CH2])c1ccccc1 + [CH2]C1CC1 | 365 |
| C-H | C#CC[C](CCC1CC1)c1ccccc1 + [H] | 371 |
| C-H | C#C[CH]C(CCC1CC1)c1ccccc1 + [H] | 375 |
| C-H | C#CCC(C[CH]C1CC1)c1ccccc1 + [H] | 407 |
| C-C | C#CCC(C[CH2])c1ccccc1 + [CH]1CC1 | 413 |
| C-H | C#CCC([CH]CC1CC1)c1ccccc1 + [H] | 414 |
| C-C | C#CC[CH]CCC1CC1 + [c]1ccccc1 | 430 |
| C-H | C#CCC(CC[C]1CC1)c1ccccc1 + [H] | 445 |
| C-H | C#CCC(CCC1[CH]C1)c1ccccc1 + [H] | 456 |
| C-H | C#CCC(CCC1CC1)c1[c]cccc1 + [H] | 468 |
| C-H | C#CCC(CCC1CC1)c1c[c]ccc1 + [H] | 470 |
| C-H | C#CCC(CCC1CC1)c1cc[c]cc1 + [H] | 472 |
| C-C | [C]#C + [CH2]C(CCC1CC1)c1ccccc1 | 525 |
| C-H | [C]#CCC(CCC1CC1)c1ccccc1 + [H] | 557 |

C#CCC(CCF)C(C)(C)C

| bond | radicals formed | bond dissociation enthalpy (kJ/mol) |
| --- | --- | --- |
| C-C | C#C[CH2] + CC(C)(C)[CH]CCF | 314 |
| C-C | C#CC[CH]CCF + C[C](C)C | 347 |
| C-C | C#CCC(CCF)[C](C)C + [CH3] | 354 |
| C-H | C#C[CH]C(CCF)C(C)(C)C + [H] | 362 |
| C-C | C#CC[CH]C(C)(C)C + [CH2]CF | 365 |
| C-C | C#CCC([CH2])C(C)(C)C + [CH2]F | 380 |
| C-H | C#CC[C](CCF)C(C)(C)C + [H] | 406 |
| C-H | C#CCC([CH]CF)C(C)(C)C + [H] | 411 |
| C-H | C#CCC(C[CH]F)C(C)(C)C + [H] | 414 |
| C-H | C#CCC(CCF)C([CH2])(C)C + [H] | 424 |
| C-F | C#CCC(C[CH2])C(C)(C)C + [F] | 473 |
| C-C | [C]#C + [CH2]C(CCF)C(C)(C)C | 518 |
| C-H | [C]#CCC(CCF)C(C)(C)C + [H] | 556 |

C#CCC(CCF)C(C)=O

| bond | radicals formed | bond dissociation enthalpy (kJ/mol) |
| --- | --- | --- |
| C-C | C#C[CH2] + CC(=O)[CH]CCF | 292 |
| C-C | C#CC[CH]C(C)=O + [CH2]CF | 345 |
| C-C | C#CC[CH]CCF + C[C]=O | 347 |
| C-C | C#CCC([C]=O)CCF + [CH3] | 355 |
| C-H | C#C[CH]C(CCF)C(C)=O + [H] | 372 |
| C-H | C#CC[C](CCF)C(C)=O + [H] | 376 |
| C-C | C#CCC([CH2])C(C)=O + [CH2]F | 385 |
| C-H | C#CCC(CCF)C([CH2])=O + [H] | 402 |
| C-H | C#CCC([CH]CF)C(C)=O + [H] | 415 |
| C-H | C#CCC(C[CH]F)C(C)=O + [H] | 418 |
| C-F | C#CCC(C[CH2])C(C)=O + [F] | 473 |
| C-C | [C]#C + [CH2]C(CCF)C(C)=O | 520 |
| C-H | [C]#CCC(CCF)C(C)=O + [H] | 559 |

C#CCC(CCOC(C)=O)OC

| bond | radicals formed | bond dissociation enthalpy (kJ/mol) |
| --- | --- | --- |
| C-C | C#C[CH2] + CO[CH]CCOC(C)=O | 316 |
| C-O | C#CCC([O])CCOC(C)=O + [CH3] | 351 |
| C-O | C#CC[CH]CCOC(C)=O + C[O] | 363 |
| C-C | C#CC[CH]OC + [CH2]COC(C)=O | 370 |
| C-H | C#C[CH]C(CCOC(C)=O)OC + [H] | 374 |
| C-O | C#CCC(C[CH2])OC + CC([O])=O | 376 |
| C-C | C#CCC([CH2])OC + [CH2]OC(C)=O | 380 |
| C-C | C#CCC(CCO[C]=O)OC + [CH3] | 393 |
| C-H | C#CC[C](CCOC(C)=O)OC + [H] | 402 |
| C-H | C#CCC(CCOC(C)=O)O[CH2] + [H] | 408 |
| C-H | C#CCC(CCOC([CH2])=O)OC + [H] | 412 |
| C-H | C#CCC(C[CH]OC(C)=O)OC + [H] | 414 |
| C-O | C#CCC(CC[O])OC + C[C]=O | 418 |
| C-H | C#CCC([CH]COC(C)=O)OC + [H] | 424 |
| C-C | [C]#C + [CH2]C(CCOC(C)=O)OC | 526 |
| C-H | [C]#CCC(CCOC(C)=O)OC + [H] | 558 |

C#CCC(CCS(C)(=O)=O)c1ccccc1

| bond | radicals formed | bond dissociation enthalpy (kJ/mol) |
| --- | --- | --- |
| C-C | C#C[CH2] + CS(=O)(=O)CC[CH]c1ccccc1 | 279 |
| C-S | C#CCC(CC[S](=O)=O)c1ccccc1 + [CH3] | 302 |
| C-S | C#CCC(C[CH2])c1ccccc1 + C[S](=O)=O | 307 |
| C-C | C#CC[CH]c1ccccc1 + [CH2]CS(C)(=O)=O | 328 |
| C-H | C#CC[C](CCS(C)(=O)=O)c1ccccc1 + [H] | 373 |
| C-H | C#C[CH]C(CCS(C)(=O)=O)c1ccccc1 + [H] | 374 |
| C-C | C#CCC([CH2])c1ccccc1 + [CH2]S(C)(=O)=O | 394 |
| C-H | C#CCC([CH]CS(C)(=O)=O)c1ccccc1 + [H] | 407 |
| C-H | C#CCC(C[CH]S(C)(=O)=O)c1ccccc1 + [H] | 421 |
| C-C | C#CC[CH]CCS(C)(=O)=O + [c]1ccccc1 | 430 |
| C-H | C#CCC(CCS([CH2])(=O)=O)c1ccccc1 + [H] | 438 |
| C-H | C#CCC(CCS(C)(=O)=O)c1[c]cccc1 + [H] | 467 |
| C-H | C#CCC(CCS(C)(=O)=O)c1c[c]ccc1 + [H] | 472 |
| C-H | C#CCC(CCS(C)(=O)=O)c1cc[c]cc1 + [H] | 473 |
| C-C | [C]#C + [CH2]C(CCS(C)(=O)=O)c1ccccc1 | 525 |
| C-H | [C]#CCC(CCS(C)(=O)=O)c1ccccc1 + [H] | 556 |

C#CCCC(C#N)CCl

| bond | radicals formed | bond dissociation enthalpy (kJ/mol) |
| --- | --- | --- |
| C-C | C#CCC[CH]C#N + [CH2]Cl | 334 |
| C-C | C#C[CH2] + [CH2]C(C#N)CCl | 338 |
| C-Cl | C#CCCC([CH2])C#N + [Cl] | 352 |
| C-C | C#CC[CH2] + N#C[CH]CCl | 352 |
| C-H | C#C[CH]CC(C#N)CCl + [H] | 375 |
| C-H | C#CCC[C](C#N)CCl + [H] | 381 |
| C-H | C#CCCC(C#N)[CH]Cl + [H] | 411 |
| C-H | C#CC[CH]C(C#N)CCl + [H] | 425 |
| C-C | C#CCC[CH]CCl + [C]#N | 491 |
| C-C | [C]#C + [CH2]CC(C#N)CCl | 524 |
| C-H | [C]#CCCC(C#N)CCl + [H] | 558 |

C#CCCC(CC(C)=O)C(C)C

| bond | radicals formed | bond dissociation enthalpy (kJ/mol) |
| --- | --- | --- |
| C-C | C#C[CH2] + [CH2]C(CC(C)=O)C(C)C | 326 |
| C-C | C#CCC[CH]C(C)C + [CH2]C(C)=O | 340 |
| C-C | C#CCCC([CH2])C(C)C + C[C]=O | 347 |
| C-C | C#CCCC(C[C]=O)C(C)C + [CH3] | 352 |
| C-C | C#CCC[CH]CC(C)=O + C[CH]C | 352 |
| C-C | C#CCCC([CH]C)CC(C)=O + [CH3] | 361 |
| C-C | C#CC[CH2] + CC(=O)C[CH]C(C)C | 366 |
| C-H | C#C[CH]CC(CC(C)=O)C(C)C + [H] | 367 |
| C-H | C#CCCC([CH]C(C)=O)C(C)C + [H] | 378 |
| C-H | C#CCCC(CC(C)=O)[C](C)C + [H] | 397 |
| C-H | C#CCCC(CC([CH2])=O)C(C)C + [H] | 404 |
| C-H | C#CCC[C](CC(C)=O)C(C)C + [H] | 405 |
| C-H | C#CC[CH]C(CC(C)=O)C(C)C + [H] | 413 |
| C-H | C#CCCC(CC(C)=O)C([CH2])C + [H] | 421 |
| C-C | [C]#C + [CH2]CC(CC(C)=O)C(C)C | 520 |
| C-H | [C]#CCCC(CC(C)=O)C(C)C + [H] | 557 |